Isomers of C10H12O2 (calculated, gas phase, 298.15 K, from a machine-learned potential, ±2 kJ/mol)

isomer                              relative enthalpy (kJ/mol)
CC(=O)C/C=C/C=C/C=C/C=O             0.0
C=CCCOC(=O)/C=C/C#CC                84.7
C#CCCOC(=O)/C=C/CC=C                109.2
C#CC/C=C/C(=O)OCCC=C                109.9
C(=C/C=C/[C@H]1CO1)/C=C/[C@@H]1CO1  230.4